Tautomeric equilibria, computed (gas phase, 298.15 K, ±1.5 kJ/mol)

tautomer A: tautomer B; ΔH (A to B) (kJ/mol); ΔG (A to B) (kJ/mol)
- Cc1ccc(COC(=S)CC(F)F)cc1: Cc1ccc(COC(S)=CC(F)F)cc1; 58; 57
- ON=Cc1ccn[nH]1: ON=Cc1cc[nH]n1; 5; 3
- ON=Cc1ccn[nH]1: ON=C=C1C=CNN1; 235; 229
- ON=Cc1ccn[nH]1: O=NC=C1C=CNN1; 157; 157
- ON=Cc1ccn[nH]1: O=NCc1ccn[nH]1; 86; 81